Conformers (computed, gas phase, atoms numbered as in the SMILES, hydrogens last, from a machine-learned potential, ±0.1 kcal/mol)

**C[C@@H]1CCC[C@H]1[P@](C)CNC(=O)[C@@H]1NCC[C@H]2NCCCC[C@@H]21**

conformer  shape                                                                                                                                                             relative energy (kcal/mol)
1          C5-C6-P7-C8 12°; C6-P7-C9-N10 51°; P7-C9-N10-C11 -158°; C9-N10-C11-O12 -1°; N10-C11-C13-N14 -32°; C11 on C13 axial; N18 on C17 equatorial; C22 on C23 equatorial  0.00
2          C5-C6-P7-C8 -67°; C6-P7-C9-N10 175°; P7-C9-N10-C11 -106°; C9-N10-C11-O12 1°; N10-C11-C13-N14 -9°; hydrogen bond N10-H···N14 2.14 Å                                0.05
3          C5-C6-P7-C8 -77°; C6-P7-C9-N10 173°; P7-C9-N10-C11 -109°; C9-N10-C11-O12 0°; N10-C11-C13-N14 -10°; hydrogen bond N10-H···N14 2.14 Å                               0.17
4          C5-C6-P7-C8 29°; C6-P7-C9-N10 177°; P7-C9-N10-C11 97°; C9-N10-C11-O12 3°; N10-C11-C13-N14 -31°; C11 on C13 axial; N18 on C17 equatorial; C22 on C23 equatorial    0.31
5          C5-C6-P7-C8 43°; C6-P7-C9-N10 174°; P7-C9-N10-C11 -108°; C9-N10-C11-O12 0°; N10-C11-C13-N14 -10°; hydrogen bond N10-H···N14 2.15 Å                                0.38

**C[C@@H]1CCC[C@H]1S(=O)(=O)[C@@]1(OC(F)(F)F)CCCN1/C=N/O**

conformer  shape                                                                                                 relative energy (kcal/mol)
1          C5-C6-S7-O8 33°; C6-S7-C10-O11 -53°; S7-C10-O11-C12 -115°; C10-O11-C12-F13 178°; C18-N19-C20-N21 -2°  0.00
2          C5-C6-S7-O8 33°; C6-S7-C10-O11 29°; S7-C10-O11-C12 175°; C10-O11-C12-F13 58°; C18-N19-C20-N21 -178°   1.55
3          C5-C6-S7-O8 46°; C6-S7-C10-O11 55°; S7-C10-O11-C12 165°; C10-O11-C12-F13 157°; C18-N19-C20-N21 -168°  2.18
4          C5-C6-S7-O8 43°; C6-S7-C10-O11 66°; S7-C10-O11-C12 75°; C10-O11-C12-F13 133°; C18-N19-C20-N21 10°     2.25
5          C5-C6-S7-O8 155°; C6-S7-C10-O11 -52°; S7-C10-O11-C12 -68°; C10-O11-C12-F13 95°; C18-N19-C20-N21 -3°   3.97